A distorted molecule, computed positions (Å), displacements from the relaxed shape (Å), forces (eV/Å, ±0.009) and work on the way back, half of force times distance (eV). Atoms in the order of the SMILES, hydrogens last

CC(=O)/C=C/CCC(=O)O

{"atoms": ["C", "C", "O", "C", "C", "C", "C", "C", "O", "O", "H", "H", "H", "H", "H", "H", "H", "H", "H", "H"],
 "positions": [[-0.73, -1.766, 2.422], [-0.365, -0.442, 2.701], [-0.061, -0.106, 3.78], [-0.168, 0.643, 1.658], [-0.376, 0.438, 0.407], [-0.254, 1.52, -0.763], [0.861, 1.004, -1.786], [0.504, -0.178, -2.465], [-0.491, -0.767, -2.481], [1.552, -0.491, -3.333], [-1.674, -1.684, 1.839], [-0.865, -2.417, 3.267], [-0.031, -2.267, 1.629], [0.2, 1.523, 2.044], [-0.642, -0.557, -0.025], [-1.164, 1.522, -1.215], [-0.001, 2.39, -0.251], [1.758, 0.905, -1.161], [1.025, 1.902, -2.351], [1.252, -1.238, -3.902]],
 "displacements": [[0.036, 0.018, 0.068], [-0.07, -0.043, -0.018], [-0.032, 0.0, -0.09], [-0.007, 0.023, 0.004], [0.037, 0.043, 0.046], [0.01, 0.091, -0.053], [0.028, -0.076, -0.075], [-0.007, -0.043, 0.07], [0.03, -0.014, 0.028], [0.017, -0.024, 0.012], [0.08, 0.059, -0.059], [-0.062, -0.028, 0.014], [0.059, -0.025, -0.003], [0.038, -0.071, 0.04], [0.094, 0.029, -0.059], [0.044, -0.004, 0.034], [0.035, -0.004, 0.008], [-0.028, 0.001, 0.049], [0.025, -0.001, 0.055], [0.003, 0.003, -0.056]],
 "forces": [[-1.059, -3.482, -3.975], [1.601, 2.643, -2.611], [0.834, 1.177, 4.933], [-0.739, -2.589, 1.563], [-0.66, -0.053, -5.298], [2.74, -4.522, 2.075], [-0.508, 4.015, 4.661], [3.758, 0.081, -3.422], [-3.635, -2.136, 0.47], [-0.661, -0.803, -0.077], [0.219, -0.466, 0.393], [0.12, 0.106, 0.332], [-0.973, 0.918, 1.542], [0.489, 1.928, 0.896], [-0.026, 0.776, 0.778], [-2.583, 0.466, -1.388], [0.511, 1.852, 0.165], [-0.005, -0.363, -0.494], [0.354, -0.232, -1.234], [0.221, 0.685, 0.691]],
 "work": [[0.186], [0.089], [0.235], [0.024], [0.135], [0.247], [0.334], [0.135], [0.033], [-0.004], [0.017], [0.003], [0.042], [0.041], [0.013], [0.081], [-0.006], [0.012], [0.029], [0.018]]}

Sum of the work: 1.666 eV. Energy above the relaxed shape: 1.661 eV